Proton affinities of CC(=O)NC1CC1N, calculated (isolated molecules, 298.15 K, ±0.02 eV)

ion formed: atom | proton affinity (eV)
CC(=O)NC1CC1[NH3+]: N | 9.876
CC(=[OH+])NC1CC1N: O | 9.629